## Calculated bond lengths and angles (isolated molecules, atoms numbered as in the SMILES, hydrogens last)

### CS(=O)(=O)[C@@H](N)N1CC[C@@H](C(F)(F)F)[C@H]1CO

| bond | length (Å) |
| --- | --- |
| C1-S2 | 1.770 |
| S2=O3 | 1.440 |
| S2=O4 | 1.439 |
| S2-C5 | 1.833 |
| C5-N6 | 1.439 |
| C5-N7 | 1.427 |
| N7-C8 | 1.464 |
| C8-C9 | 1.519 |
| C9-C10 | 1.527 |
| C10-C11 | 1.505 |
| C11-F12 | 1.341 |
| C11-F13 | 1.338 |
| C11-F14 | 1.340 |
| C10-C15 | 1.539 |
| C15-C16 | 1.527 |
| C16-O17 | 1.414 |
| C15-N7 | 1.474 |

| angle | value (degrees) |
| --- | --- |
| C1-S2-O3 | 107.0 |
| C1-S2-O4 | 108.2 |
| C1-S2-C5 | 104.7 |
| O3-S2-O4 | 119.8 |
| O3-S2-C5 | 108.7 |
| O4-S2-C5 | 107.6 |
| S2-C5-N6 | 112.4 |
| S2-C5-N7 | 105.0 |
| N6-C5-N7 | 115.7 |
| C5-N7-C8 | 118.6 |
| C5-N7-C15 | 116.5 |
| C8-N7-C15 | 111.3 |
| N7-C8-C9 | 102.6 |
| C8-C9-C10 | 101.1 |

### CS(=O)(=O)[C@@H](N)N1CC[C@H](C(F)(F)F)[C@@H]1CO

| bond | length (Å) |
| --- | --- |
| C1-S2 | 1.765 |
| S2=O3 | 1.440 |
| S2=O4 | 1.439 |
| S2-C5 | 1.832 |
| C5-N6 | 1.438 |
| C5-N7 | 1.431 |
| N7-C8 | 1.468 |
| C8-C9 | 1.518 |
| C9-C10 | 1.527 |
| C10-C11 | 1.503 |
| C11-F12 | 1.339 |
| C11-F13 | 1.342 |
| C11-F14 | 1.340 |
| C10-C15 | 1.539 |
| C15-C16 | 1.519 |
| C16-O17 | 1.425 |
| C15-N7 | 1.475 |

| angle | value (degrees) |
| --- | --- |
| C1-S2-O3 | 108.3 |
| C1-S2-O4 | 108.7 |
| C1-S2-C5 | 104.0 |
| O3-S2-O4 | 119.1 |
| O3-S2-C5 | 108.6 |
| O4-S2-C5 | 107.2 |
| S2-C5-N6 | 105.1 |
| S2-C5-N7 | 112.1 |
| N6-C5-N7 | 116.9 |
| C5-N7-C8 | 118.8 |
| C5-N7-C15 | 116.7 |
| C8-N7-C15 | 111.1 |
| N7-C8-C9 | 102.7 |
| C8-C9-C10 | 101.0 |